Bond dissociation enthalpy by substituent (computed, isolated molecules, 298.15 K, from a machine-learned potential, ±2 kJ/mol)

substituent: molecule, product, bond dissociation enthalpy (kJ/mol)
formyl: O=Cc1cnccc1C1CC1, O=Cc1cnc[c]c1C1CC1 + [H], 471.0
hydroxy: Oc1cnccc1C1CC1, Oc1cnc[c]c1C1CC1 + [H], 471.9
methyl: Cc1cnccc1C1CC1, Cc1cnc[c]c1C1CC1 + [H], 468.8
methylsulfonyl: CS(=O)(=O)c1cnccc1C1CC1, CS(=O)(=O)c1cnc[c]c1C1CC1 + [H], 470.4
trifluoromethyl: FC(F)(F)c1cnccc1C1CC1, FC(F)(F)c1cnc[c]c1C1CC1 + [H], 472.2

benzyl: NC(=O)CS(=O)(=O)NCCc1ccccc1, [CH2]C(N)=O + O=[S](=O)NCCc1ccccc1, 303.3
methoxycarbonyl: COC(=O)CNS(=O)(=O)CC(N)=O, COC(=O)CN[S](=O)=O + [CH2]C(N)=O, 295.9
cyclopropyl: NC(=O)CS(=O)(=O)NCC1CC1, [CH2]C(N)=O + O=[S](=O)NCC1CC1, 301.2
acetyl: CC(=O)CNS(=O)(=O)CC(N)=O, CC(=O)CN[S](=O)=O + [CH2]C(N)=O, 301.8
methylthio: CSCNS(=O)(=O)CC(N)=O, CSCN[S](=O)=O + [CH2]C(N)=O, 298.9